# Calculated reaction enthalpies from bond strengths (gas phase, 298.15 K, bond dissociation enthalpies in kJ/mol, from a machine-learned potential, ±2 kJ/mol)

CC(=O)OC#[N+][O-] + hydrogen bromide, Br -> [O-][N+]#CBr + acetic acid, CC(=O)O
Broken: C-O in CC(=O)OC#[N+][O-] 306.8, Br-H in hydrogen bromide, Br 364.7
Formed: C-Br in [O-][N+]#CBr 261.3, O-H in acetic acid, CC(=O)O 457.3
ΔH = 671.5 - 718.6 = -47.1 kJ/mol

O=C(CS)c1cccc(CO)c1 + methane, C -> methanethiol, CS + CC(=O)c1cccc(CO)c1
Broken: S-C in O=C(CS)c1cccc(CO)c1 284.4, C-H in methane, C 438.0
Formed: S-C in methanethiol, CS 311.1, C-H in CC(=O)c1cccc(CO)c1 404.1
ΔH = 722.4 - 715.2 = 7.2 kJ/mol